Tautomers (computed, gas phase, 298.15 K, from a machine-learned potential, ±0.4 kcal/mol):

| tautomer A | tautomer B | ΔH (A to B) (kcal/mol) | ΔG (A to B) (kcal/mol) | B at equilibrium (%) |
| --- | --- | --- | --- | --- |
| CC=C(O)N(C)CC#N | CCC(=O)N(C)CC#N | -22.4 | -22.5 | >99 |
| CC=C(O)N(C)CCN | CCC(=O)N(C)CCN | -21.5 | -21.9 | >99 |
| CC=C(O)N(C)CCO | CCC(=O)N(C)CCO | -23.2 | -23.5 | >99 |
| CC=C(O)N(C)CCl | CCC(=O)N(C)CCl | -21.7 | -21.8 | >99 |
| CC=C(O)N(C)CN | CCC(=O)N(C)CN | -22.2 | -23.4 | >99 |
| CC=C(O)N(C)CS | CCC(=O)N(C)CS | -23.5 | -23.2 | >99 |
| CCC=C(O)N(C)CF | CCCC(=O)N(C)CF | -23.0 | -23.7 | >99 |
| CCC=C(O)N(C)CN | CCCC(=O)N(C)CN | -22.4 | -23.6 | >99 |
| CCC=C(O)N(C)CO | CCCC(=O)N(C)CO | -24.1 | -24.2 | >99 |
| CCC=C(O)N(C)CS | CCCC(=O)N(C)CS | -23.7 | -23.7 | >99 |
| CC=C(O)N(C)CCC | CCCN(C)C(=O)CC | -24.1 | -24.5 | >99 |
| CCCN(C)C(O)=CN | CCCN(C)C(=O)CN | -23.1 | -23.7 | >99 |
| CCCN(C)C(O)C=N | CCCN(C)C(=O)CN | -21.1 | -21.8 | >99 |